Calculated positions (Å), relaxed molecules. Atoms in the order of the SMILES, hydrogens last

{"atoms": ["C", "C", "C", "O", "C", "O", "O", "C", "H", "H", "H", "H", "H", "H", "H", "H", "H", "H"],
 "positions": [[0.035, -2.375, -0.357], [0.466, -1.272, 0.249], [-0.225, 0.057, 0.179], [-1.232, 0.017, -0.788], [-0.821, 0.447, 1.527], [-1.521, 1.672, 1.4], [0.704, 1.097, -0.087], [1.322, 1.015, -1.363], [0.569, -3.309, -0.252], [-0.856, -2.358, -0.967], [1.361, -1.283, 0.86], [-1.83, 0.742, -0.573], [-0.026, 0.513, 2.272], [-1.545, -0.305, 1.83], [-0.871, 2.324, 1.121], [2.006, 1.856, -1.425], [0.584, 1.079, -2.159], [1.881, 0.083, -1.469]]}

Bonds of each atom but hydrogen, with their lengths:
C1: C2 1.330, H9 1.081, H10 1.080
C2: C1 1.330, C3 1.500, H11 1.084
C3: C2 1.500, O4 1.397, C5 1.525, O7 1.420
O4: C3 1.397, H12 0.964
C5: C3 1.525, O6 1.417, H13 1.092, H14 1.087
O6: C5 1.417, H15 0.962
O7: C3 1.420, C8 1.420
C8: O7 1.420, H16 1.086, H17 1.087, H18 1.092

Double bond: C1=C2

SMILES: C=C[C@@](O)(CO)OC

{"atoms": ["C", "C", "C", "O", "C", "C", "O", "C", "S", "C", "O", "H", "H", "H", "H", "H", "H", "H", "H", "H", "H", "H", "H"],
 "positions": [[-0.749, -2.832, 0.585], [-0.92, -1.892, -0.341], [-2.015, -0.867, -0.318], [-1.539, 0.469, -0.193], [-0.976, 0.733, 1.022], [-0.047, 1.675, 1.176], [0.419, 2.411, 0.133], [1.602, 3.129, 0.438], [0.118, -1.992, -1.801], [1.108, -0.526, -1.491], [1.021, -3.151, -1.612], [0.028, -3.574, 0.464], [-1.39, -2.872, 1.456], [-2.574, -0.881, -1.252], [-2.699, -1.097, 0.504], [-1.348, 0.183, 1.877], [0.331, 1.906, 2.164], [1.839, 3.726, -0.436], [1.449, 3.785, 1.295], [2.429, 2.447, 0.647], [0.473, 0.357, -1.482], [1.609, -0.657, -0.533], [1.833, -0.481, -2.3]]}

Bonds of each atom but hydrogen, with their lengths:
C1: C2 1.331, H12 1.081, H13 1.082
C2: C1 1.331, C3 1.500, S9 1.794
C3: C2 1.500, O4 1.424, H14 1.089, H15 1.094
O4: C3 1.424, C5 1.365
C5: O4 1.365, C6 1.332, H16 1.083
C6: C5 1.332, O7 1.359, H17 1.083
O7: C6 1.359, C8 1.417
C8: O7 1.417, H18 1.085, H19 1.090, H20 1.092
S9: C2 1.794, C10 1.796, O11 1.481
C10: S9 1.796, H21 1.088, H22 1.089, H23 1.087
O11: S9 1.481

Double bonds: C1=C2, C5=C6, S9=O11

SMILES: C=C(CO/C=C\OC)[S@@](C)=O

{"atoms": ["C", "C", "C", "C", "O", "N", "C", "F", "H", "H", "H", "H", "H", "H"],
 "positions": [[-0.838, 2.661, -0.579], [-0.055, 1.999, 0.055], [0.87, 1.158, 0.806], [0.749, -0.345, 0.568], [1.478, -1.116, 1.154], [-0.189, -0.735, -0.342], [-0.466, -2.104, -0.572], [-1.502, -2.542, 0.24], [-1.521, 3.263, -1.125], [1.9, 1.426, 0.577], [0.737, 1.309, 1.877], [-0.795, -0.032, -0.73], [0.416, -2.686, -0.328], [-0.784, -2.255, -1.599]]}

Bonds of each atom but hydrogen, with their lengths:
C1: C2 1.206, H9 1.062
C2: C1 1.206, C3 1.458
C3: C2 1.458, C4 1.527, H10 1.089, H11 1.090
C4: C3 1.527, O5 1.212, N6 1.364
O5: C4 1.212
N6: C4 1.364, C7 1.416, H12 1.006
C7: N6 1.416, F8 1.387, H13 1.085, H14 1.086
F8: C7 1.387

Double bond: C4=O5
Triple bond: C1#C2

SMILES: C#CCC(=O)NCF